# Computed vibrations (isolated molecules, harmonic)

## CC#C[C@@H]1C(=O)OC[C@@H]1C#N, C8H7NO2

Vibrational wavenumbers, cm⁻¹: 29, 55, 63, 109, 143, 182, 239, 254, 302, 395, 431, 448, 506, 552, 620, 692, 706, 814, 884, 905, 1039, 1049, 1057, 1058, 1080, 1092, 1172, 1197, 1229, 1253, 1297, 1333, 1361, 1410, 1420, 1490, 1490, 1526, 1869, 2302, 2324, 3054, 3075, 3084, 3113, 3132, 3133, 3160
Zero-point energy: 353.6 kJ/mol
Entropy at 298.15 K (vibrations below 60 cm^-1 counted as 60): 434.8 J/(mol K)
Rotational constants (GHz): 1.261, 1.016, 0.650

## CC(=O)ONC(=S)NCl, C3H5ClN2O2S

Vibrational wavenumbers, cm⁻¹: 49, 69, 71, 95, 131, 197, 266, 325, 368, 389, 475, 516, 577, 613, 642, 721, 818, 826, 876, 1016, 1069, 1142, 1226, 1243, 1325, 1408, 1439, 1480, 1484, 1513, 1846, 3068, 3147, 3187, 3533, 3589
Zero-point energy: 243.7 kJ/mol
Entropy at 298.15 K (vibrations below 60 cm^-1 counted as 60): 426.1 J/(mol K)
Rotational constants (GHz): 1.824, 0.773, 0.608

## O=C[C@@H]1CC[C@@H]1CCl, C6H9ClO

Vibrational wavenumbers, cm⁻¹: 49, 96, 112, 191, 235, 276, 351, 462, 589, 701, 759, 767, 802, 893, 899, 966, 988, 998, 1042, 1083, 1119, 1145, 1183, 1218, 1256, 1260, 1274, 1292, 1297, 1366, 1393, 1419, 1477, 1498, 1501, 1764, 2952, 3071, 3079, 3082, 3085, 3095, 3133, 3144, 3153
Zero-point energy: 368.0 kJ/mol
Entropy at 298.15 K (vibrations below 60 cm^-1 counted as 60): 380.7 J/(mol K)
Rotational constants (GHz): 2.690, 1.194, 0.975

## C=C(c1nnon1)S(C)(=O)=O, C4H5N3O3S

Vibrational wavenumbers, cm⁻¹: 47, 70, 130, 161, 204, 244, 268, 304, 336, 368, 457, 523, 570, 605, 657, 684, 699, 778, 798, 824, 953, 982, 986, 1008, 1047, 1075, 1134, 1192, 1334, 1355, 1388, 1414, 1458, 1469, 1486, 1559, 1681, 3062, 3162, 3167, 3184, 3268
Zero-point energy: 275.7 kJ/mol
Entropy at 298.15 K (vibrations below 60 cm^-1 counted as 60): 417.1 J/(mol K)
Rotational constants (GHz): 2.156, 0.696, 0.596

## CC(=O)O[C@@H](CBr)N=O, C4H6BrNO3

Vibrational wavenumbers, cm⁻¹: 52, 55, 84, 105, 121, 185, 200, 280, 360, 412, 449, 590, 640, 693, 777, 807, 828, 954, 1002, 1055, 1072, 1171, 1189, 1242, 1258, 1300, 1382, 1415, 1475, 1480, 1487, 1616, 1825, 3069, 3086, 3110, 3145, 3182, 3186
Zero-point energy: 277.2 kJ/mol
Entropy at 298.15 K (vibrations below 60 cm^-1 counted as 60): 430.0 J/(mol K)
Rotational constants (GHz): 1.799, 0.625, 0.510

## COC(=O)CNC(=O)[C@@H](N)[C@@H]1CO1, C7H12N2O4

Vibrational wavenumbers, cm⁻¹: 16, 45, 56, 79, 94, 135, 146, 170, 202, 225, 250, 281, 305, 335, 368, 454, 488, 587, 615, 623, 667, 706, 757, 829, 876, 899, 932, 973, 989, 1024, 1026, 1041, 1106, 1154, 1169, 1174, 1186, 1190, 1200, 1219, 1248, 1250, 1273, 1284, 1347, 1383, 1416, 1443, 1484, 1498, 1498, 1509, 1531, 1556, 1654, 1736, 1801, 3025, 3055, 3070, 3087, 3126, 3154, 3167, 3187, 3225, 3500, 3584, 3590
Zero-point energy: 534.0 kJ/mol
Entropy at 298.15 K (vibrations below 60 cm^-1 counted as 60): 496.6 J/(mol K)
Rotational constants (GHz): 1.747, 0.338, 0.316